Computed vibrations (gas phase, harmonic):

CC(=O)c1ccc(F)c(OC(=O)c2c[nH]nn2)c1Cl, C11H7ClFN3O3

Vibrational wavenumbers, cm⁻¹: 15, 28, 42, 50, 65, 97, 123, 147, 186, 198, 213, 230, 268, 299, 325, 339, 354, 404, 455, 491, 522, 536, 561, 601, 616, 638, 654, 661, 708, 723, 743, 773, 840, 855, 873, 885, 954, 976, 979, 993, 1015, 1032, 1044, 1119, 1123, 1169, 1178, 1212, 1278, 1298, 1302, 1323, 1335, 1375, 1398, 1445, 1473, 1486, 1497, 1528, 1593, 1632, 1644, 1741, 1807, 3058, 3139, 3161, 3212, 3226, 3299, 3664
Zero-point energy: 109.0 kcal/mol
Entropy at 298.15 K (vibrations below 60 cm^-1 counted as 60): 552.6 J/(mol K)
Rotational constants (GHz): 0.732, 0.196, 0.167

CC(=O)c1ccc(F)nc1C, C8H8FNO

Vibrational wavenumbers, cm⁻¹: 27, 87, 190, 202, 215, 220, 279, 326, 356, 404, 454, 531, 565, 572, 591, 642, 703, 737, 771, 841, 952, 985, 990, 1036, 1044, 1063, 1078, 1148, 1237, 1278, 1305, 1320, 1392, 1407, 1433, 1479, 1481, 1486, 1492, 1503, 1618, 1643, 1743, 3047, 3062, 3119, 3131, 3164, 3168, 3213, 3234
Zero-point energy: 91.4 kcal/mol
Entropy at 298.15 K (vibrations below 60 cm^-1 counted as 60): 408.6 J/(mol K)
Rotational constants (GHz): 2.207, 0.783, 0.583

CC(=O)c1ccc(/N=N/c2cccc(C(C)=O)n2)c(N)c1, C15H14N4O2

Vibrational wavenumbers, cm⁻¹: 18, 32, 43, 49, 56, 81, 135, 143, 150, 158, 177, 179, 207, 209, 237, 285, 335, 350, 361, 399, 419, 430, 451, 468, 511, 517, 534, 537, 557, 579, 596, 608, 647, 655, 672, 701, 737, 747, 759, 828, 836, 876, 912, 926, 943, 954, 971, 986, 995, 1008, 1019, 1046, 1047, 1074, 1098, 1108, 1136, 1154, 1164, 1217, 1251, 1259, 1295, 1310, 1314, 1334, 1368, 1394, 1402, 1453, 1465, 1472, 1474, 1476, 1479, 1487, 1509, 1538, 1616, 1620, 1628, 1641, 1664, 1746, 1758, 3048, 3058, 3119, 3130, 3167, 3172, 3192, 3197, 3207, 3222, 3224, 3227, 3582, 3698
Zero-point energy: 169.0 kcal/mol
Entropy at 298.15 K (vibrations below 60 cm^-1 counted as 60): 600.3 J/(mol K)
Rotational constants (GHz): 0.866, 0.109, 0.098